Computed isomers (gas phase, 298.15 K):

**C3H3ClFN (±1.2 kJ/mol)**

isomer           relative enthalpy (kJ/mol)
N#CC[C@@H](F)Cl  0
N#C[C@@H](F)CCl  27
N#C[C@@H](Cl)CF  29
F/C=C\C=N\Cl     154

**C10H12F5NOS (±1.2 kJ/mol)**

isomer                                                      relative enthalpy (kJ/mol)
C[C@@]12C[C@@H](C(F)F)[C@H](C(N)=O)[C@@H]1S[C@H]2C(F)(F)F   0
C[C@@]12C[C@H](C(F)F)[C@@H](C(N)=O)[C@@H]1S[C@@H]2C(F)(F)F  6
C[C@@]12C[C@@H](C(F)F)[C@H](C(N)=O)[C@H]1S[C@H]2C(F)(F)F    102
C[C@@]12C[C@@H](C(F)F)[C@@H](C(N)=O)[C@H]1S[C@H]2C(F)(F)F   119

**C9H9N3O (±2 kJ/mol)**

isomer                       relative enthalpy (kJ/mol)
O[C@@H](c1ccncc1)c1cnc[nH]1  0
c1nc2c3c(nnc2o1)CCCC3        49
C#Cc1cc(CN)nc(C(C)=O)n1      161

**C8H10BrN (±1.9 kJ/mol)**

isomer                   relative enthalpy (kJ/mol)
C[C@@H](Br)c1ccc(N)cc1   0
Cc1cccc(NCBr)c1          17
CC(C)c1cccc(Br)n1        19
C#CC/C=C/N[C@@H](Br)C=C  315

**C14H25N3O4S (±1.3 kJ/mol)**

isomer                                                relative enthalpy (kJ/mol)
CC(C)[C@@]1(NN)CC[C@]1(C#C[C@H]1CCCO1)OCS(N)(=O)=O    0
CC(C)[C@@]1(NN)CC[C@]1(C#C[C@@H]1CCCO1)OCS(N)(=O)=O   0
CC(C)[C@@]1(NN)CC[C@@]1(C#C[C@H]1CCCO1)OCS(N)(=O)=O   5
CC(C)[C@@]1(NN)CC[C@@]1(C#C[C@@H]1CCCO1)OCS(N)(=O)=O  6

**C10H17N (±0.9 kJ/mol)**

isomer                   relative enthalpy (kJ/mol)
C=C(C)/C=C(\C1CC1)N(C)C  0
C=C(C)/C=C(/C1CC1)N(C)C  8

**C11H14N2O2S (±3 kJ/mol)**

isomer                             relative enthalpy (kJ/mol)
CCOc1ccnc2c1SCC[C@@H]2C(N)=O       0
O=C(Nc1ccccc1)[C@@H]1CNCS[C@@H]1O  37
O=C(OC1CCCC1)[C@@H]1CNc2ncsc21     80

**C9H10O2S (±0.9 kJ/mol)**

isomer                relative enthalpy (kJ/mol)
C=C(O)CO/C=C\c1cccs1  0
C=C(O)CO/C=C/c1cccs1  5